# Geometry (calculated, isolated molecules, Å, at the energy minimum)

32
C9H14BN3O3S2
H 0.67 -1.94 -1.38
H 2.24 -2.17 -0.58
H 0.25 3.44 -3.47
N -0.29 0.39 -2.31
O -2.58 -1.62 1.51
C -1.67 -1.65 2.32
S 1.02 -2.07 2.30
H 1.41 1.24 0.73
H -1.31 2.96 0.32
C -0.36 -0.88 2.15
S 2.36 -0.61 1.78
H -0.26 -0.17 2.98
H -2.79 0.01 0.71
O -0.63 2.30 0.46
C 1.69 -1.57 -1.31
C 0.22 2.47 -3.02
H -1.68 1.48 -3.54
C 0.89 0.72 -1.85
N -1.75 -2.37 3.46
H 2.76 0.25 -0.99
H -0.51 -0.94 0.05
B -1.18 1.06 0.58
H -2.57 -2.92 3.62
C -0.72 1.48 -3.04
H 2.15 -1.71 -2.29
O -2.53 0.93 0.57
H -0.97 -2.45 4.09
N 1.25 1.97 -2.26
C 1.73 -0.10 -0.92
C -0.21 -0.19 0.79
H 2.09 2.45 -2.01
C 1.27 0.18 0.53

Structure: C[C@@H](c1ncc[nH]1)[C@@H]1SS[C@H](C(N)=O)[C@H]1B(O)O

40
C16H17N3O3S
S -1.69 3.18 -0.24
C 0.04 2.56 1.33
H 1.49 -2.52 1.97
C 0.23 1.65 0.26
C -0.93 1.18 -2.04
O 0.98 -3.28 -1.86
H 0.98 -2.32 -2.00
O -0.64 -4.75 -1.39
C 1.77 0.32 1.71
N -0.94 3.43 1.20
C 2.09 1.63 2.44
H 0.22 2.13 3.40
C 1.33 0.62 0.28
H 0.12 0.67 -3.87
C -2.56 -2.61 -1.26
H 2.52 1.43 3.41
H 1.14 0.63 -2.43
H -4.38 -1.47 -1.01
H -1.72 1.72 -2.57
H 2.19 1.00 -0.28
C -0.70 1.88 -0.73
N -0.68 -1.25 -1.83
O -0.35 -2.26 1.22
H 1.00 -0.29 -0.22
H 1.13 3.53 2.88
H -2.97 -3.59 -1.05
C 0.32 1.16 -2.92
H 1.02 -0.61 3.51
H -0.26 -0.02 2.42
C 0.72 -0.50 2.47
N -2.80 -0.25 -1.50
C 0.61 -1.87 1.85
H 2.69 -0.27 1.67
C -3.32 -1.45 -1.24
C -0.28 -3.62 -1.59
C -1.22 -2.45 -1.56
C -1.50 -0.20 -1.78
C 0.85 2.52 2.59
H 0.64 2.18 -3.11
H 2.84 2.17 1.85

Structure: C[C@@H](c1nccc(C(=O)O)n1)c1snc2c1C[C@H](CC=O)CC2

28
C9H12N6O
H 2.17 0.04 -1.81
H 1.62 -2.25 -2.49
C -1.78 0.35 -0.26
O -0.65 2.07 1.93
H -3.48 0.40 -1.59
N 2.53 -0.49 2.26
C -1.58 1.04 2.16
C 2.60 0.80 1.87
C -2.50 0.81 0.97
H -2.18 1.34 3.02
C -1.67 -0.24 -2.56
N 2.34 0.96 0.58
H 1.42 -2.74 -0.80
H -3.27 0.07 1.23
N -0.48 0.09 -0.15
C 1.64 -0.62 -1.13
N -0.36 -0.49 -2.46
H -2.11 -0.37 -3.54
N 2.12 -0.29 0.20
C 1.95 -2.07 -1.47
H 2.84 1.61 2.53
H 3.01 -2.27 -1.40
N 2.21 -1.17 1.18
C 0.16 -0.32 -1.25
H -3.03 1.74 0.74
H -1.07 0.10 2.42
C -2.43 0.19 -1.48
H -0.01 1.72 1.30

Structure: C[C@@H](c1nccc(CCO)n1)n1ncnn1

31
C11H14BrFN4
N -2.78 1.57 -1.03
N 0.19 1.82 -1.40
H 2.18 0.08 -0.38
H 1.20 1.64 0.42
C -1.76 0.02 0.54
Br 4.59 -0.84 1.12
C 0.89 2.90 -1.79
H -0.76 1.81 -1.76
C -2.22 -1.25 0.86
H -3.27 -1.43 1.04
C -0.39 0.19 0.32
H 2.11 -2.96 -0.52
H -3.38 2.37 -1.14
H -3.72 0.81 0.75
C -1.31 -2.30 0.96
H -3.18 0.83 -1.60
C -2.74 1.14 0.37
H -0.41 2.32 0.57
H 1.68 -1.88 -1.84
C 2.29 -1.98 -0.94
N 1.55 3.80 -2.13
C 1.92 -0.88 0.05
H -2.45 2.00 0.97
H 3.34 -1.90 -1.23
N -0.01 -2.15 0.71
H 2.52 -1.99 1.83
C 2.68 -1.03 1.36
C 0.18 1.56 0.05
H -1.63 -3.29 1.24
C 0.44 -0.94 0.37
F 2.27 -0.05 2.23

Structure: C[C@@H](c1nccc(CN)c1CNC#N)[C@H](F)Br

44
C15H20F3N3O2S
H 4.14 0.82 0.69
H 3.53 -0.35 3.44
H 1.52 0.31 1.87
C 4.08 -0.36 2.49
S -2.36 1.52 1.29
C 3.51 0.72 1.58
H 0.30 -2.88 1.35
H 5.11 -0.10 2.73
O -4.91 1.08 -0.13
H 4.55 -2.45 2.61
C -6.17 0.96 -0.57
C 2.07 -1.96 0.44
N -1.56 0.44 -2.48
H -2.81 -0.05 -4.03
H 2.76 -0.21 -0.71
N 2.68 -2.29 1.71
H -3.64 1.79 1.52
C 0.59 -2.39 0.42
N 2.15 0.52 1.10
C 4.02 -1.77 1.92
C 0.77 1.90 -1.60
C -0.05 0.99 -0.69
H 0.28 2.87 -1.70
F -6.44 1.79 -1.58
H -4.90 0.30 -2.76
C 2.00 -0.44 0.03
H -0.07 1.43 0.31
H 0.87 1.46 -2.59
H 2.62 -2.49 -0.33
C -2.57 1.05 -0.39
C -1.45 0.82 -1.21
C -3.95 0.46 -2.29
C 0.60 -0.38 -0.58
O -0.18 -1.20 0.28
H 2.07 -2.00 2.47
H 0.38 -3.06 -0.42
H 4.55 -1.82 0.97
F -6.97 1.25 0.43
C -2.77 0.26 -3.00
F -6.45 -0.28 -0.98
H 0.62 -0.83 -1.58
H 3.55 1.68 2.10
C -3.83 0.85 -0.97
H 1.76 2.06 -1.16

Structure: C[C@@H](c1nccc(OC(F)(F)F)c1S)[C@@H]1OC[C@@H]2NCCCN[C@H]12